Computed reaction thermochemistry (gas phase, 298.15 K, from a machine-learned potential, ±0.03 eV)

| reaction | type | heat of reaction (eV) | Gibbs energy of reaction (eV) | log10 K |
| --- | --- | --- | --- | --- |
| CC(=O)C1CC1C=COC(F)(F)F + chlorine, ClCl = O=C(CCl)C1CC1C=COC(F)(F)F + hydrogen chloride, Cl | chlorination of a saturated carbon | -1.031 | -0.999 | 16.9 |
| CC(=O)C1CC1C=COC(F)(F)F + hydrogen chloride, Cl = CC(=O)C1CC1C(Cl)COC(F)(F)F | addition of hydrogen chloride to the C=C bond | -0.627 | -0.132 | 2.2 |
| CC(=O)C1CC1C=COC(F)(F)F + 1,3-butadiene, C=CC=C = CC(=O)C1CC1C1CC=CCC1OC(F)(F)F | Diels-Alder reaction with 1,3-butadiene | -1.874 | -1.210 | 20.4 |
| CC(=O)C1CC1C=COC(F)(F)F + methane, C = CC1CC1C=COC(F)(F)F + acetaldehyde, CC=O | exchange of groups with methane | 0.503 | 0.404 | -6.8 |
| COC1Nc2nnncc2C1Cl + chlorine, ClCl = COC1Nc2nnncc2C1(Cl)Cl + hydrogen chloride, Cl | chlorination of a saturated carbon | -1.023 | -0.977 | 16.5 |
| COC1Nc2nnncc2C1Cl + nitric acid, O[N+](=O)[O-] = COC1Nc2nnnc([N+](=O)[O-])c2C1Cl + water, O | nitration of the aromatic ring with nitric acid | -1.060 | -0.988 | 16.7 |
| COC1Nc2nnncc2C1Cl + water, O = COC1Nc2nnncc2C1O + hydrogen chloride, Cl | exchange of chlorine for hydroxyl | 0.102 | 0.141 | -2.4 |
| COC1Nc2nnncc2C1Cl + chlorine, ClCl = ClCOC1Nc2nnncc2C1Cl + hydrogen chloride, Cl | chlorination of a saturated carbon | -1.342 | -1.297 | 21.9 |
| CCc1ccc2cc(C3CC3)oc2c1 + hydrogen, [H][H] = CCCc1cc2ccc(CC)cc2o1 | opening of the three-membered ring with hydrogen | -1.555 | -1.216 | 20.6 |
| CCc1ccc2cc(C3CC3)oc2c1 + chlorine, ClCl = CCc1ccc2c(Cl)c(C3CC3)oc2c1 + hydrogen chloride, Cl | chlorination of the aromatic ring | -1.188 | -1.171 | 19.8 |
| CCc1ccc2cc(C3CC3)oc2c1 + nitric acid, O[N+](=O)[O-] = CCc1cc2oc(C3CC3)cc2cc1[N+](=O)[O-] + water, O | nitration of the aromatic ring with nitric acid | -1.191 | -1.113 | 18.8 |
| CCc1ccc2cc(C3CC3)oc2c1 + chlorine, ClCl = CCc1cc(Cl)c2cc(C3CC3)oc2c1 + hydrogen chloride, Cl | chlorination of the aromatic ring | -1.304 | -1.280 | 21.6 |